Computed positions (pm) and forces (nN, ±0.014), a distorted molecule. Atoms in the order of the SMILES, hydrogens last

**C=CC[C@H](O)[Si](C)(C)C**

Energy above the relaxed shape: 671 zJ

atom  x (pm)  y (pm)  z (pm)  Fx (nN)  Fy (nN)  Fz (nN)
C1    -250.8  -214.1  177.8   6.782    -4.179   -5.345
C2    -156.5  -219.0  74.4    -6.636   2.519    5.317
C3    -108.5  -106.1  -4.9    -0.639   -6.997   -5.170
C4    10.9    -56.5   51.5    5.898    7.100    -0.032
O5    2.7     7.5     185.8   -1.153   -3.836   -1.645
Si6   78.6    90.4    -56.8   3.961    -5.232   -1.908
C7    -36.4   223.3   -62.2   -7.743   3.330    -3.381
C8    245.2   144.5   3.7     -8.208   -4.578   12.017
C9    117.6   10.8    -230.7  -5.272   11.682   0.053
H10   -301.7  -129.9  182.1   -4.192   5.847    1.475
H11   -267.2  -299.3  240.5   -0.323   -0.217   0.244
H12   -111.4  -307.4  72.4    3.823    -5.659   -1.067
H13   -103.7  -130.1  -122.2  1.274    -0.259   3.859
H14   -178.0  -38.9   -16.2   -6.435   6.516    0.462
H15   85.4    -132.5  47.1    1.402    -0.993   0.804
H16   -29.5   -71.2   233.7   0.002    1.341    0.989
H17   -148.0  204.3   -103.3  3.849    -0.822   0.666
H18   -69.5   245.2   36.0    0.398    0.923    2.262
H19   -22.6   319.3   -116.8  1.231    -1.091   0.879
H20   288.3   217.4   -36.6   5.445    9.656    -6.102
H21   222.8   191.1   123.9   0.552    -1.762   -5.126
H22   315.5   73.8    32.9    1.805    -2.836   -0.006
H23   161.1   112.9   -287.3  -1.953   -4.136   1.695
H24   20.0    -13.0   -274.2  1.018    -0.650   -0.707
H25   192.3   -52.8   -232.5  5.114    -5.670   -0.234